Geometry and vibrations (calculated, isolated molecules, Å, at the energy minimum)

FC(F)(F)c1ccc(/N=C/C=C/C2CC2)cc1, C13H12F3N:

Frequencies (harmonic, cm-1): 1, 18, 34, 45, 91, 104, 127, 156, 196, 239, 248, 278, 328, 397, 415, 422, 427, 455, 495, 530, 585, 599, 610, 645, 662, 756, 771, 792, 826, 827, 831, 844, 859, 872, 921, 971, 982, 989, 1015, 1020, 1033, 1052, 1080, 1090, 1094, 1125, 1134, 1172, 1192, 1200, 1204, 1211, 1230, 1242, 1286, 1321, 1333, 1337, 1358, 1394, 1420, 1445, 1476, 1513, 1550, 1623, 1655, 1664, 1694, 3027, 3146, 3146, 3150, 3174, 3190, 3191, 3201, 3207, 3216, 3235, 3249
Zero-point energy: 584 kJ/mol
Entropy at 298.15 K (vibrations below 60 cm^-1 counted as 60): 527.3 J/(mol K)
Rotational constants (GHz): 2.004, 0.126, 0.123

29
FC(F)(F)c1ccc(/N=C/C=C/C2CC2)cc1
C -1.6467 -2.5559 3.4256
H -0.5804 1.0067 -4.1606
F 1.9571 3.9742 -4.6952
C -0.3126 -1.2641 1.7383
H -1.2298 -2.4403 5.6127
C -0.5695 -3.5453 3.8066
H 0.2973 -3.5844 3.1642
H -2.6614 -2.8623 3.6286
C -0.2644 -0.4112 0.5709
H -2.3929 -1.3855 1.7421
H -0.6036 -0.4195 -2.1423
H -0.0489 -1.5295 4.5598
H -1.2238 -0.1316 0.1216
N 0.8471 0.0102 0.0950
C 0.8080 0.7959 -1.0699
C 1.6495 1.9074 -1.1396
H 2.3058 3.5734 -2.3172
H 0.6408 -1.5293 2.1791
F 0.6881 2.5478 -5.6961
C -0.7724 -2.3268 4.6421
F -0.1817 4.1383 -4.5418
C 0.8500 2.3871 -3.3551
H -0.8913 -4.4951 4.2040
C 1.6596 2.7094 -2.2700
C -1.4805 -1.6972 2.2403
C 0.8337 3.2597 -4.5715
C 0.0074 0.4719 -2.1690
C 0.0289 1.2662 -3.3067
H 2.2867 2.1295 -0.2958

FC(F)/N=C\C=C/[SiH3], C4H7F2NSi:

Frequencies (harmonic, cm-1): 36, 59, 68, 127, 172, 255, 336, 416, 431, 516, 602, 623, 689, 719, 769, 788, 948, 960, 963, 970, 1021, 1043, 1092, 1106, 1174, 1260, 1371, 1392, 1412, 1434, 1612, 1689, 2262, 2264, 2276, 3082, 3120, 3148, 3182
Zero-point energy: 271 kJ/mol
Entropy at 298.15 K (vibrations below 60 cm^-1 counted as 60): 404.8 J/(mol K)
Rotational constants (GHz): 5.730, 0.615, 0.576

15
FC(F)/N=C\C=C/[SiH3]
F -1.5768 -0.6025 2.5260
H 2.5651 0.3559 -1.3496
N -0.1103 1.0244 1.8309
H -2.2092 1.0442 1.5928
Si 1.6772 -0.4860 -2.1681
H 1.2769 0.8003 0.4037
F -1.6285 1.3592 3.4549
H -0.6604 -1.3963 -1.9540
H -1.4774 -0.6254 0.1005
C 0.2710 0.5342 0.7129
H 1.4577 0.1605 -3.4750
H 2.3104 -1.7993 -2.3863
C -1.4267 0.7289 2.2840
C 0.0115 -0.7690 -1.3731
C -0.4805 -0.3290 -0.1995

FC(F)/N=C/C=C/c1ccc(C(F)(F)F)cc1, C11H8F5N:

Frequencies (harmonic, cm-1): 9, 22, 34, 51, 64, 105, 135, 179, 189, 223, 257, 308, 338, 383, 403, 413, 433, 497, 517, 534, 580, 587, 603, 645, 664, 742, 754, 775, 840, 850, 860, 887, 976, 990, 993, 1012, 1035, 1061, 1092, 1105, 1130, 1148, 1180, 1194, 1206, 1210, 1240, 1283, 1328, 1339, 1350, 1359, 1381, 1398, 1406, 1448, 1558, 1621, 1666, 1677, 1700, 3094, 3114, 3145, 3184, 3192, 3201, 3214, 3216
Zero-point energy: 457 kJ/mol
Entropy at 298.15 K (vibrations below 60 cm^-1 counted as 60): 526.3 J/(mol K)
Rotational constants (GHz): 1.980, 0.113, 0.110

25
FC(F)/N=C/C=C/c1ccc(C(F)(F)F)cc1
C -2.5238 1.4255 -1.6015
C 1.6235 -0.7886 0.6033
F -4.3790 2.8529 -1.8329
C -0.3577 0.4155 -1.3393
C -3.5783 2.0106 -2.4931
H -1.9896 0.5732 1.6231
F -3.0457 2.6836 -3.5182
H 0.5729 0.0868 -1.7787
F 3.8356 -2.5671 3.4821
F -4.3628 1.0587 -3.0190
C 4.4818 -2.3360 2.3027
F 4.9348 -3.5336 1.8790
H 5.3326 -1.6909 2.5125
C -1.8020 0.6897 0.5640
C -2.7695 1.2718 -0.2438
N 3.6648 -1.7775 1.2864
H 0.0845 -0.4462 1.9674
H -3.7041 1.6083 0.1796
H 2.0163 -0.7293 -0.4027
C -1.3177 0.9953 -2.1507
C 0.3966 -0.3505 0.9321
H 2.1090 -1.4527 2.6192
H -1.1320 1.1206 -3.2073
C 2.4953 -1.3739 1.6027
C -0.5854 0.2539 0.0330

FC(F)/N=C\C=C\c1ccc(C(F)(F)F)cc1, C11H8F5N:

Frequencies (harmonic, cm-1): 5, 22, 40, 46, 57, 125, 131, 148, 205, 224, 256, 315, 369, 385, 405, 411, 449, 496, 504, 534, 585, 603, 640, 650, 683, 707, 749, 777, 837, 850, 863, 883, 958, 977, 993, 1000, 1035, 1053, 1089, 1092, 1130, 1158, 1179, 1182, 1207, 1210, 1242, 1294, 1338, 1340, 1352, 1359, 1374, 1407, 1427, 1450, 1557, 1620, 1664, 1668, 1689, 3077, 3115, 3143, 3185, 3194, 3206, 3212, 3220
Zero-point energy: 457 kJ/mol
Entropy at 298.15 K (vibrations below 60 cm^-1 counted as 60): 525.6 J/(mol K)
Rotational constants (GHz): 1.436, 0.134, 0.127

25
FC(F)/N=C\C=C\c1ccc(C(F)(F)F)cc1
H 0.5393 0.7006 -1.2258
C -3.6914 2.5729 -1.5241
C 0.1611 -0.3171 0.6386
H -1.5394 0.1171 1.9066
C 3.9422 -2.2135 -0.0819
F 4.8470 -1.3451 -0.5479
C -1.1369 0.2965 0.9142
C 2.1281 -0.6310 -0.7328
H 2.7028 -0.3916 -1.6159
F -4.6845 3.3227 -2.0333
F -2.5517 3.3147 -1.6286
C 2.6278 -1.5447 0.1943
C 0.6820 -1.2288 1.5591
F 4.4577 -2.7823 1.0103
H -3.4276 1.3522 1.5240
H 0.1200 -1.4581 2.4546
H 2.3017 -2.5486 2.0594
C 1.9075 -1.8461 1.3409
N -3.9945 2.2723 -0.1686
H -3.5804 1.6868 -2.1508
C -3.1501 1.5785 0.4964
C -1.8668 1.0402 0.0647
F 3.8184 -3.1757 -1.0069
H -1.5184 1.2502 -0.9360
C 0.9061 -0.0218 -0.5107

F/C=C\C=N\C1CC1, C6H8FN:

Frequencies (harmonic, cm-1): 55, 110, 143, 190, 222, 406, 430, 454, 528, 720, 779, 799, 832, 874, 921, 936, 985, 1000, 1014, 1050, 1072, 1124, 1166, 1204, 1214, 1234, 1247, 1346, 1394, 1444, 1462, 1508, 1662, 1710, 3064, 3107, 3155, 3159, 3212, 3237, 3246, 3258
Zero-point energy: 339 kJ/mol
Entropy at 298.15 K (vibrations below 60 cm^-1 counted as 60): 371.1 J/(mol K)
Rotational constants (GHz): 8.119, 0.749, 0.724

16
F/C=C\C=N\C1CC1
H -3.1822 -2.9606 -0.9459
C -2.2154 -2.6085 -0.6224
H 0.1927 -1.6648 0.1894
N -0.2295 0.3454 -0.1052
H 1.8855 2.0671 1.8928
C -1.8297 -1.3360 -0.5729
H 2.7729 1.8591 -0.4634
C -0.5188 -0.8985 -0.1253
H 0.2558 2.5501 1.2186
H 1.7202 -0.1097 0.6661
C 1.7046 1.8880 -0.3170
C 1.0676 0.6991 0.3501
H -2.5359 -0.5795 -0.8812
F -1.3996 -3.6085 -0.2556
H 1.1329 2.3471 -1.1077
C 1.1789 2.0102 1.0798